Conformers (calculated, gas phase, atoms numbered as in the SMILES, hydrogens last, machine-learned potential, ±0.1 kcal/mol)

CC[C@@H](O)CBr

conformer,shape,energy above the lowest (kcal/mol)
1,C1-C2-C3-O4 61°; C2-C3-O4-H13 177°; C2-C3-C5-Br6 179°,0.00
2,C1-C2-C3-O4 172°; C2-C3-O4-H13 176°; C2-C3-C5-Br6 180°,0.62
3,C1-C2-C3-O4 176°; C2-C3-O4-H13 68°; C2-C3-C5-Br6 -62°,0.71
4,C1-C2-C3-O4 61°; C2-C3-O4-H13 70°; C2-C3-C5-Br6 -65°,0.79
5,C1-C2-C3-O4 -61°; C2-C3-O4-H13 178°; C2-C3-C5-Br6 176°,0.83

15
CC[C@@H](O)CBr conformer 1, 0.00 kcal/mol
C -0.050 1.895 0.786
C 0.643 0.688 0.172
C -0.300 -0.489 -0.006
O -1.331 -0.075 -0.881
C 0.454 -1.674 -0.570
Br -0.730 -3.208 -0.786
H -0.468 1.648 1.762
H -0.863 2.234 0.148
H 0.651 2.717 0.919
H 1.478 0.373 0.800
H 1.050 0.948 -0.807
H -0.721 -0.768 0.967
H -1.904 -0.831 -1.038
H 0.843 -1.456 -1.560
H 1.249 -2.002 0.093

15
CC[C@@H](O)CBr conformer 2, 0.62 kcal/mol
C 1.877 0.062 -0.044
C 0.612 0.865 0.227
C -0.620 0.008 0.466
O -1.649 0.887 0.874
C -1.013 -0.745 -0.788
Br -2.591 -1.842 -0.458
H 2.743 0.720 -0.088
H 1.828 -0.475 -0.991
H 2.055 -0.667 0.746
H 0.743 1.478 1.119
H 0.404 1.551 -0.596
H -0.404 -0.720 1.257
H -2.454 0.370 0.977
H -1.287 -0.060 -1.585
H -0.242 -1.433 -1.117

15
CC[C@@H](O)CBr conformer 3, 0.71 kcal/mol
C 0.055 -1.548 -0.909
C 0.747 -0.676 0.129
C -0.185 0.308 0.819
O 0.485 1.032 1.833
C -0.919 1.246 -0.120
Br 0.322 2.386 -1.105
H -0.278 -0.964 -1.767
H -0.814 -2.051 -0.483
H 0.732 -2.314 -1.280
H 1.564 -0.118 -0.335
H 1.188 -1.295 0.911
H -0.966 -0.255 1.340
H 1.121 1.609 1.400
H -1.496 0.714 -0.870
H -1.554 1.926 0.436

15
CC[C@@H](O)CBr conformer 4, 0.79 kcal/mol
C -0.311 -1.244 -1.554
C -0.448 -0.721 -0.132
C 0.526 0.413 0.155
O 0.318 1.526 -0.692
C 0.556 0.832 1.613
Br -1.144 1.610 2.174
H -1.024 -2.043 -1.745
H 0.690 -1.639 -1.727
H -0.485 -0.448 -2.274
H -1.464 -0.364 0.047
H -0.265 -1.525 0.585
H 1.539 0.069 -0.075
H -0.512 1.936 -0.428
H 0.732 -0.011 2.274
H 1.293 1.610 1.779

CC(=O)N[C@@H]1C[C@H](C(C)C)CCC1=O

conformer,shape,energy above the lowest (kcal/mol)
1,C1-C2-N4-C5 -174°; C2-N4-C5-C6 -78°; C6-C7-C8-C9 -56°,0.00
2,C1-C2-N4-C5 -176°; C2-N4-C5-C6 -77°; C6-C7-C8-C9 59°,0.04
3,C1-C2-N4-C5 -174°; C2-N4-C5-C6 -78°; C6-C7-C8-C9 59°,0.05
4,C1-C2-N4-C5 -174°; C2-N4-C5-C6 -78°; C6-C7-C8-C9 -65°,0.09
5,C1-C2-N4-C5 -174°; C2-N4-C5-C6 -79°; C6-C7-C8-C9 68°,0.25

C[C@@H](Nc1ccnnn1)c1ccc(F)cc1CN

conformer,shape,energy above the lowest (kcal/mol)
1,C1-C2-N3-C4 -81°; C2-N3-C4-C5 -175°; C1-C2-C10-C11 103°; C15-C16-C17-N18 95°; C16-C17-N18-H31 -55°; hydrogen bond N3-H···N18 1.95 Å,0.00
2,C1-C2-N3-C4 -150°; C2-N3-C4-C5 -166°; C1-C2-C10-C11 130°; C15-C16-C17-N18 115°; C16-C17-N18-H31 -179°; hydrogen bond N3-H···N18 2.08 Å,1.18
3,C1-C2-N3-C4 -81°; C2-N3-C4-C5 -176°; C1-C2-C10-C11 -62°; C15-C16-C17-N18 112°; C16-C17-N18-H31 -64°,3.20
4,C1-C2-N3-C4 -166°; C2-N3-C4-C5 -8°; C1-C2-C10-C11 102°; C15-C16-C17-N18 71°; C16-C17-N18-H31 68°,3.71
5,C1-C2-N3-C4 -79°; C2-N3-C4-C5 176°; C1-C2-C10-C11 -26°; C15-C16-C17-N18 84°; C16-C17-N18-H31 59°,4.00